Calculated bonds broken and formed (isolated molecules, 298.15 K, bond dissociation enthalpies in kJ/mol, machine-learned potential, ±2 kJ/mol)

C=CCC(C=C)=NO + F → C=CC(CF)=NO + C=C: ΔH 68 kJ/mol
  broken: C-C in C=CCC(C=C)=NO 373, F-H in F 570
  formed: C-F in C=CC(CF)=NO 413, C-H in C=C 462

N#CCNC(=O)Cc1ccccc1 + Br → N#CCBr + NC(=O)Cc1ccccc1: ΔH 12 kJ/mol
  broken: C-N in N#CCNC(=O)Cc1ccccc1 362, Br-H in Br 365
  formed: C-Br in N#CCBr 243, N-H in NC(=O)Cc1ccccc1 472

CN(C=CCO)CC=O + CCl → CCN(C)C=CCO + O=CCl: ΔH -30 kJ/mol
  broken: C-C in CN(C=CCO)CC=O 304, C-Cl in CCl 350
  formed: C-C in CCN(C)C=CCO 337, C-Cl in O=CCl 347